**Conformers (calculated, gas phase, atoms numbered as in the SMILES, hydrogens last, ±0.1 kcal/mol)**

C[P@@](C[Si](C)(C)C)c1oncc1Cl

conformer  shape                                                   energy above the lowest (kcal/mol)
1          C1-P2-C3-Si4 175°; P2-C3-Si4-C5 62°; C1-P2-C8-O9 -58°   0.00
2          C1-P2-C3-Si4 174°; P2-C3-Si4-C5 178°; C1-P2-C8-O9 129°  1.00
3          C1-P2-C3-Si4 -90°; P2-C3-Si4-C5 -68°; C1-P2-C8-O9 7°    1.38
4          C1-P2-C3-Si4 -89°; P2-C3-Si4-C5 174°; C1-P2-C8-O9 -96°  1.71
5          C1-P2-C3-Si4 40°; P2-C3-Si4-C5 47°; C1-P2-C8-O9 13°     1.90

C[P@@](OCc1scc(CN)c1Cl)[C@@H](C(=O)O)[C@@H](Br)OC(F)(F)F

conformer  shape                                                                                        energy above the lowest (kcal/mol)
1          C1-P2-O3-C4 -151°; P2-O3-C4-C5 -78°; O3-C4-C5-S6 92°; C7-C8-C9-N10 -105°; C8-C9-N10-H32 54°  0.00
2          C1-P2-O3-C4 -163°; P2-O3-C4-C5 -69°; O3-C4-C5-S6 99°; C7-C8-C9-N10 -101°; C8-C9-N10-H32 58°  0.47
3          C1-P2-O3-C4 -150°; P2-O3-C4-C5 -79°; O3-C4-C5-S6 90°; C7-C8-C9-N10 106°; C8-C9-N10-H32 -66°  2.38
4          C1-P2-O3-C4 -172°; P2-O3-C4-C5 52°; O3-C4-C5-S6 77°; C7-C8-C9-N10 104°; C8-C9-N10-H32 63°    2.40
5          C1-P2-O3-C4 57°; P2-O3-C4-C5 -155°; O3-C4-C5-S6 88°; C7-C8-C9-N10 104°; C8-C9-N10-H32 65°    5.55